**Geometry and vibrations of C=C(C)CC=N, C5H9N (calculated, gas phase, Å, at the energy minimum)**

15
C=C(C)CC=N
C 0.87 0.49 -1.38
H -0.84 -1.59 -0.54
H -2.15 -0.69 0.19
C -1.17 -1.11 0.39
C 0.05 1.04 -0.25
N 0.38 0.35 -2.55
C 0.39 -0.00 1.98
H 1.07 0.80 2.25
H -1.26 -1.87 1.16
H -0.89 1.41 -0.66
C -0.21 -0.03 0.79
H 1.07 -0.05 -3.17
H 0.59 1.87 0.21
H 0.22 -0.78 2.71
H 1.89 0.19 -1.12

Harmonic vibrations (cm^-1): 54, 82, 182, 233, 368, 404, 491, 517, 714, 734, 871, 917, 942, 994, 1016, 1056, 1074, 1113, 1177, 1281, 1299, 1332, 1417, 1418, 1452, 1475, 1488, 1502, 1688, 1709, 3034, 3039, 3046, 3096, 3106, 3131, 3143, 3232, 3460
Zero-point energy: 3.551 eV
Entropy at 298.15 K (vibrations below 60 cm^-1 counted as 60): 348.8 J/(mol K)
Rotational constants (GHz): 6.692, 2.280, 1.897